## Proton affinities of CC(=O)C=C(O)Oc1ccccc1, calculated (gas phase, 298.15 K, machine-learned potential, ±2 kJ/mol)

ion formed                 atom  proton affinity (kJ/mol)
CC(=[OH+])C=C(O)Oc1ccccc1  O     892.1